Heats of reaction, computed (isolated molecules, 298.15 K, from a machine-learned potential, ±3 kJ/mol)

{"reaction": "COC(O)C(=O)OCO + ClCl = COC(O)(Cl)C(=O)OCO + Cl", "heat_of_reaction_kj_per_mol": -129.3}
{"reaction": "COC(O)C(=O)OCO = COC(=O)C(=O)OCO + [H][H]", "heat_of_reaction_kj_per_mol": 38.4}
{"reaction": "COC(O)C(=O)OCO + O = COC(O)C(=O)O + OCO", "heat_of_reaction_kj_per_mol": 15.0}
{"reaction": "COC(O)C(=O)OCO + C = COC(C)O + O=COCO", "heat_of_reaction_kj_per_mol": 18.8}
{"reaction": "COC(O)C(=O)OCS + C = CC(=O)OCS + COCO", "heat_of_reaction_kj_per_mol": 10.8}
{"reaction": "COC(O)C(=O)OCS + ClCl = COC(O)(Cl)C(=O)OCS + Cl", "heat_of_reaction_kj_per_mol": -122.6}
{"reaction": "COC(O)C(=O)OCS + C = COC(C)O + O=COCS", "heat_of_reaction_kj_per_mol": 18.8}
{"reaction": "COC(O)C(=O)OCS + ClCl = O=C(OCS)C(O)OCCl + Cl", "heat_of_reaction_kj_per_mol": -122.3}
{"reaction": "COCOC(=O)C(O)F + ClCl = COCOC(=O)C(O)(F)Cl + Cl", "heat_of_reaction_kj_per_mol": -119.3}
{"reaction": "COCOC(=O)C(O)F + ClCl = COC(Cl)OC(=O)C(O)F + Cl", "heat_of_reaction_kj_per_mol": -119.4}
{"reaction": "COCOC(=O)C(O)F = COCOC(=O)C(=O)F + [H][H]", "heat_of_reaction_kj_per_mol": 69.8}
{"reaction": "COCOC(=O)C(O)F + O = COCO + O=C(O)C(O)F", "heat_of_reaction_kj_per_mol": 8.2}
{"reaction": "COCOC(=O)C(O)O + ClCl = COC(Cl)OC(=O)C(O)O + Cl", "heat_of_reaction_kj_per_mol": -125.4}
{"reaction": "COCOC(=O)C(O)O = COCOC(=O)C(=O)O + [H][H]", "heat_of_reaction_kj_per_mol": 30.5}
{"reaction": "COCOC(=O)C(O)O + C = CC(O)O + COCOC=O", "heat_of_reaction_kj_per_mol": 18.5}
{"reaction": "COCOC(=O)C(O)O + C = COCOC(C)=O + OCO", "heat_of_reaction_kj_per_mol": 11.8}
{"reaction": "COCOC(=O)C(O)S + O = COCO + O=C(O)C(O)S", "heat_of_reaction_kj_per_mol": 6.7}
{"reaction": "COCOC(=O)C(O)S = COCOC(=O)C(=O)S + [H][H]", "heat_of_reaction_kj_per_mol": 63.2}
{"reaction": "COCOC(=O)C(O)S + ClCl = O=C(OCOCCl)C(O)S + Cl", "heat_of_reaction_kj_per_mol": -126.5}
{"reaction": "COCOC(=O)C(O)S + ClCl = COCOC(=O)C(O)(S)Cl + Cl", "heat_of_reaction_kj_per_mol": -113.6}
{"reaction": "CSC(O)C(=O)OCS = CSC(=O)C(=O)OCS + [H][H]", "heat_of_reaction_kj_per_mol": 57.4}
{"reaction": "CSC(O)C(=O)OCS + ClCl = CSC(O)(Cl)C(=O)OCS + Cl", "heat_of_reaction_kj_per_mol": -115.7}
{"reaction": "CSC(O)C(=O)OCS + C = CSC(C)O + O=COCS", "heat_of_reaction_kj_per_mol": 26.1}
{"reaction": "CSC(O)C(=O)OCS + O = CSC(O)C(=O)O + OCS", "heat_of_reaction_kj_per_mol": 13.9}
{"reaction": "CSCOC(=O)C(C)O + O = CC(O)C(=O)O + CSCO", "heat_of_reaction_kj_per_mol": 9.4}
{"reaction": "CSCOC(=O)C(C)O + ClCl = CC(O)C(=O)OCSCCl + Cl", "heat_of_reaction_kj_per_mol": -109.5}
{"reaction": "CSCOC(=O)C(C)O + ClCl = CSCOC(=O)C(O)CCl + Cl", "heat_of_reaction_kj_per_mol": -114.3}
{"reaction": "CSCOC(=O)C(C)O + OO = CC(O)C(=O)OCS(C)=O + O", "heat_of_reaction_kj_per_mol": -206.7}
{"reaction": "CSCOC(=O)C(O)O + ClCl = CSCOC(=O)C(O)(O)Cl + Cl", "heat_of_reaction_kj_per_mol": -133.9}
{"reaction": "CSCOC(=O)C(O)O + C = CSCOC(C)=O + OCO", "heat_of_reaction_kj_per_mol": 10.6}
{"reaction": "CSCOC(=O)C(O)O + O = CSCO + O=C(O)C(O)O", "heat_of_reaction_kj_per_mol": 13.1}
{"reaction": "CSCOC(=O)C(O)O = CSCOC(=O)C(=O)O + [H][H]", "heat_of_reaction_kj_per_mol": 30.6}
{"reaction": "N#CC(O)C(=O)OCF + ClCl = N#CC(O)C(=O)OC(F)Cl + Cl", "heat_of_reaction_kj_per_mol": -112.7}
{"reaction": "N#CC(O)C(=O)OCF = N#CC(=O)C(=O)OCF + [H][H]", "heat_of_reaction_kj_per_mol": 114.9}
{"reaction": "N#CC(O)C(=O)OCF + O = N#CC(O)C(=O)O + OCF", "heat_of_reaction_kj_per_mol": -2.2}
{"reaction": "N#CC(O)C(=O)OCF + C = CC(=O)OCF + N#CCO", "heat_of_reaction_kj_per_mol": -0.4}
{"reaction": "N#CC(O)C(=O)OCN = N#CC(=O)C(=O)OCN + [H][H]", "heat_of_reaction_kj_per_mol": 113.2}
{"reaction": "N#CC(O)C(=O)OCN + O = N#CC(O)C(=O)O + NCO", "heat_of_reaction_kj_per_mol": 24.6}
{"reaction": "N#CC(O)C(=O)OCN + ClCl = N#CC(O)(Cl)C(=O)OCN + Cl", "heat_of_reaction_kj_per_mol": -109.4}
{"reaction": "N#CC(O)C(=O)OCN + ClCl = N#CC(O)C(=O)OC(N)Cl + Cl", "heat_of_reaction_kj_per_mol": -116.9}
{"reaction": "N#CC(O)C(=O)OCO + ClCl = N#CC(O)C(=O)OC(O)Cl + Cl", "heat_of_reaction_kj_per_mol": -118.1}
{"reaction": "N#CC(O)C(=O)OCO + C = CC(O)C#N + O=COCO", "heat_of_reaction_kj_per_mol": 16.7}
{"reaction": "N#CC(O)C(=O)OCO + O = N#CC(O)C(=O)O + OCO", "heat_of_reaction_kj_per_mol": 15.5}
{"reaction": "N#CC(O)C(=O)OCO + ClCl = N#CC(O)(Cl)C(=O)OCO + Cl", "heat_of_reaction_kj_per_mol": -106.0}
{"reaction": "N#CCOC(=O)C(O)F + O = NC(=O)COC(=O)C(O)F", "heat_of_reaction_kj_per_mol": -100.0}
{"reaction": "N#CCOC(=O)C(O)F + ClCl = N#CC(Cl)OC(=O)C(O)F + Cl", "heat_of_reaction_kj_per_mol": -90.9}
{"reaction": "N#CCOC(=O)C(O)F + C = CC(O)F + N#CCOC=O", "heat_of_reaction_kj_per_mol": 7.7}
{"reaction": "N#CCOC(=O)C(O)F + ClCl = N#CCOC(=O)C(O)(F)Cl + Cl", "heat_of_reaction_kj_per_mol": -114.5}